Calculated enthalpies of isomers (gas phase, 298.15 K)

C11H14N7O3PS (±1.4 kJ/mol):

isomer: relative enthalpy (kJ/mol)
C=CN1CSc2noc(/N=N/c3nnon3)c2[C@H]1[P@](C)COC: 0
C=CN1CSc2noc(/N=N/c3nnon3)c2[C@H]1[P@@](C)COC: 0
C=CN1CSc2noc(/N=N\c3nnon3)c2[C@H]1[P@](C)COC: 27

C10H16OSi (±0.9 kJ/mol):

C#C[C@H](C=C)O/C=C/[Si](C)(C)C: 0
C#C[C@H](C=C)O/C=C\[Si](C)(C)C: 5

C5H7BrS (±1.4 kJ/mol):

S[C@H]1C[C@H]1/C=C\Br: 0
CC#C[C@H](Br)CS: 8
CSCC#CCBr: 34

C7H7F3N6O3 (±1.2 kJ/mol):

NC(=O)O/N=C(/C=O)n1c(N)nc(C(F)(F)F)c1N: 0
NC(=O)O/N=C(\C=O)n1c(N)nc(C(F)(F)F)c1N: 13

C3H10NO2PSi (±1.5 kJ/mol):

CP(C)C[SiH2][N+](=O)[O-]: 0
CP(C)[SiH2]C[N+](=O)[O-]: 51

C3H7BO4 (±0.8 kJ/mol):

OCO/C=C\B(O)O: 0
OCO/C=C/B(O)O: 6

C4H4FN3O (±0.8 kJ/mol):

O/N=C/c1n[nH]cc1F: 0
O/N=C\c1n[nH]cc1F: 6

C6H9NO4 (±2 kJ/mol):

CC(=O)O[C@H]1C[C@@H](N)OC1=O: 0
C=CCN(CC(=O)O)C(=O)O: 13
C=C[C@H](O/C=C\CO)[N+](=O)[O-]: 502